Electron affinities of radicals, calculated (isolated molecules, 298.15 K, ±0.5 kcal/mol)

| radical | anion | electron affinity (kcal/mol) |
| --- | --- | --- |
| CCCOC(=O)[C](O)O | CCCOC(=O)[C-](O)O | 21.7 |
| N#C[CH]CCCCS | N#C[CH-]CCCCS | 37.1 |
| C=C(C)[CH]C(N)=O | C=C(C)[CH-]C(N)=O | 39.5 |
| COC(=O)[C]1CC1(C)N | COC(=O)[C-]1CC1(C)N | 42.2 |
| CC(C)CC([NH])=N | CC(C)CC(=N)[NH-] | 49.4 |
| N#CCCCCC[S] | N#CCCCCC[S-] | 55.5 |
| COC(=O)[C](O)C(=O)O | COC(=O)[C-](O)C(=O)O | 55.5 |
| CCCOC(=O)C([O])O | CCCOC(=O)C([O-])O | 63.5 |
| C=C(C)CC([NH])=O | C=C(C)CC([NH-])=O | 67.6 |
| BrC1=NC=N[N]1 | Brc1ncn[n-]1 | 85.7 |
| COC(=O)C(O)C([O])=O | COC(=O)C(O)C(=O)[O-] | 97.1 |
| [O]C(=O)c1ncns1 | O=C([O-])c1ncns1 | 98.9 |